Geometry, calculated (gas phase, Å, at the energy minimum)

C[C@H]1CCC[C@H](S(=O)(=O)Nc2ccc3nn[nH]c3c2)C1, C13H18N4O2S:

38
C[C@H]1CCC[C@H](S(=O)(=O)Nc2ccc3nn[nH]c3c2)C1 C13H18N4O2S
C -0.03 -0.40 2.50
C -1.47 -0.01 2.18
C -1.82 1.39 2.68
C -1.13 2.49 1.87
C -1.44 2.36 0.39
C -1.05 0.97 -0.11
S -1.38 0.85 -1.85
O -0.56 1.82 -2.51
O -2.79 0.81 -2.07
N -0.85 -0.65 -2.29
C 0.44 -1.12 -1.98
C 0.55 -2.45 -1.49
C 1.77 -3.00 -1.17
C 2.90 -2.20 -1.33
N 4.23 -2.46 -1.09
N 4.91 -1.41 -1.40
N 4.06 -0.45 -1.84
C 2.78 -0.90 -1.82
C 1.56 -0.32 -2.17
C -1.76 -0.12 0.68
H 0.19 -1.41 2.15
H 0.70 0.27 2.04
H 0.14 -0.37 3.58
H -2.12 -0.72 2.69
H -2.90 1.53 2.60
H -1.56 1.48 3.74
H -1.45 3.47 2.23
H -0.05 2.45 2.02
H -0.92 3.13 -0.19
H -2.51 2.50 0.22
H 0.04 0.85 -0.04
H -1.59 -1.33 -2.18
H -0.35 -3.03 -1.36
H 1.85 -4.01 -0.79
H 4.43 0.43 -2.14
H 1.46 0.68 -2.58
H -2.83 -0.02 0.50
H -1.45 -1.11 0.32

Rotational constants (GHz): 0.491, 0.215, 0.185

C[C@H]1CCC[C@@H](S(=O)(=O)Nc2ccc3nn[nH]c3c2)C1, C13H18N4O2S:

38
C[C@H]1CCC[C@@H](S(=O)(=O)Nc2ccc3nn[nH]c3c2)C1 C13H18N4O2S
C 2.14 -2.96 0.57
C 0.76 -2.35 0.48
C -0.30 -3.26 1.09
C -1.69 -2.63 1.03
C -1.72 -1.27 1.71
C -0.66 -0.36 1.09
S -0.71 1.23 1.90
O -0.19 1.11 3.22
O -2.00 1.79 1.66
N 0.40 2.16 1.10
C 0.38 2.33 -0.31
C 1.61 2.16 -1.00
C 1.69 2.32 -2.37
C 0.51 2.64 -3.05
N 0.27 2.85 -4.39
N -0.98 3.13 -4.54
N -1.58 3.11 -3.32
C -0.69 2.80 -2.35
C -0.79 2.67 -0.96
C 0.73 -0.98 1.16
H 2.90 -2.32 0.11
H 2.43 -3.12 1.62
H 2.18 -3.93 0.07
H 0.51 -2.20 -0.58
H -0.04 -3.45 2.14
H -0.30 -4.22 0.58
H -2.43 -3.28 1.49
H -1.99 -2.51 -0.02
H -1.50 -1.38 2.78
H -2.70 -0.80 1.62
H -0.92 -0.14 0.05
H 1.32 2.04 1.50
H 2.49 1.91 -0.43
H 2.62 2.20 -2.89
H -2.56 3.31 -3.26
H -1.71 2.81 -0.41
H 1.47 -0.32 0.69
H 1.02 -1.09 2.21

Rotational constants (GHz): 0.480, 0.198, 0.176

C[C@H]1CCC[C@H](S)[C@@H](C(=O)O)C1, C9H16O2S:

28
C[C@H]1CCC[C@H](S)[C@@H](C(=O)O)C1 C9H16O2S
C 0.23 -2.26 -1.95
C 0.40 -0.93 -1.23
C -0.35 0.16 -1.99
C -0.41 1.54 -1.35
C -1.30 1.58 -0.11
C -0.61 1.25 1.22
S 0.17 2.79 1.84
C 0.43 0.13 1.11
C 0.80 -0.37 2.49
O 0.16 -0.21 3.50
O 1.96 -1.06 2.47
C -0.02 -1.07 0.24
H 0.53 -2.18 -2.99
H -0.81 -2.58 -1.92
H 0.83 -3.04 -1.48
H 1.46 -0.67 -1.23
H -1.38 -0.18 -2.16
H 0.11 0.24 -2.98
H -0.82 2.24 -2.09
H 0.59 1.91 -1.11
H -2.13 0.89 -0.25
H -1.76 2.57 0.00
H -1.36 0.96 1.95
H 0.49 2.31 3.05
H 1.35 0.53 0.68
H 2.10 -1.36 3.37
H 0.44 -1.97 0.63
H -1.10 -1.21 0.32

Rotational constants (GHz): 0.985, 0.678, 0.446

C[C@H]1CCC[C@@H](S)[C@@H](C(=O)O)C1, C9H16O2S:

28
C[C@H]1CCC[C@@H](S)[C@@H](C(=O)O)C1 C9H16O2S
C -1.10 2.67 0.65
C -0.30 1.37 0.74
C -1.00 0.42 1.71
C -0.45 -1.00 1.82
C -0.73 -1.85 0.57
C 0.31 -1.75 -0.56
S -0.57 -2.27 -2.06
C 0.93 -0.35 -0.67
C 1.94 -0.31 -1.79
O 2.45 -1.28 -2.31
O 2.30 0.94 -2.13
C -0.09 0.79 -0.66
H -1.26 3.10 1.63
H -2.08 2.48 0.20
H -0.58 3.41 0.03
H 0.69 1.61 1.14
H -2.05 0.35 1.42
H -0.98 0.88 2.70
H -0.94 -1.48 2.67
H 0.62 -0.99 2.05
H -0.81 -2.90 0.84
H -1.71 -1.56 0.19
H 1.11 -2.47 -0.39
H 0.51 -2.47 -2.82
H 1.57 -0.23 0.21
H 2.99 0.85 -2.80
H 0.26 1.59 -1.31
H -1.03 0.44 -1.08

Rotational constants (GHz): 0.993, 0.658, 0.478

C[C@H]1CCC[C@H](Sc2ccc3c(c2)NC[C@]3(F)[P@@](C)CCl)O1, C16H22ClFNOPS:

44
C[C@H]1CCC[C@H](Sc2ccc3c(c2)NC[C@]3(F)[P@@](C)CCl)O1 C16H22ClFNOPS
C 0.83 0.64 -4.49
C 1.44 -0.43 -3.62
C 2.72 -1.01 -4.19
C 3.35 -1.99 -3.21
C 3.54 -1.30 -1.86
C 2.24 -0.67 -1.37
S 1.12 -2.01 -0.83
C -0.06 -1.15 0.15
C -0.79 -1.92 1.06
C -1.77 -1.34 1.85
C -2.01 0.03 1.74
C -1.29 0.79 0.82
C -0.31 0.22 0.01
N -1.69 2.12 0.87
C -2.99 2.17 1.53
C -2.98 0.92 2.44
F -4.26 0.35 2.47
P -2.64 1.38 4.22
C -2.18 -0.26 4.92
C -0.93 2.05 4.06
Cl -0.91 3.81 3.80
O 1.69 0.19 -2.35
H 1.53 1.46 -4.62
H -0.08 1.03 -4.03
H 0.58 0.23 -5.47
H 0.72 -1.24 -3.46
H 2.49 -1.50 -5.14
H 3.41 -0.19 -4.40
H 2.71 -2.86 -3.09
H 4.31 -2.35 -3.58
H 4.26 -0.48 -1.97
H 3.92 -1.98 -1.10
H 2.41 -0.04 -0.50
H -0.59 -2.98 1.14
H -2.35 -1.94 2.53
H 0.21 0.81 -0.73
H -1.60 2.64 0.01
H -3.12 3.09 2.09
H -3.82 2.04 0.83
H -1.32 -0.71 4.41
H -1.96 -0.13 5.97
H -3.04 -0.93 4.83
H -0.37 1.59 3.25
H -0.41 1.86 5.00

Rotational constants (GHz): 0.446, 0.102, 0.098

C[C@H]1CCC[C@@H](Sc2cccc(S[C@]3(/C=N/O)NCCO3)c2)NN1, C16H24N4O2S2:

48
C[C@H]1CCC[C@@H](Sc2cccc(S[C@]3(/C=N/O)NCCO3)c2)NN1 C16H24N4O2S2
C 0.36 0.27 -3.29
C 1.39 -0.72 -2.76
C 2.67 0.00 -2.37
C 3.72 -0.83 -1.63
C 3.29 -1.22 -0.21
C 2.43 -2.48 -0.16
S 1.69 -2.77 1.51
C 1.04 -1.25 2.14
C 1.02 -1.10 3.53
C 0.41 0.01 4.10
C -0.17 0.99 3.30
C -0.13 0.85 1.92
S -0.88 2.06 0.86
C -2.59 1.30 0.60
C -2.42 -0.04 -0.05
N -2.69 -0.17 -1.28
O -2.40 -1.48 -1.71
N -3.41 2.22 -0.12
C -3.82 3.22 0.87
C -3.86 2.37 2.15
O -3.24 1.12 1.82
C 0.47 -0.26 1.33
N 1.57 -2.59 -1.31
N 0.83 -1.39 -1.59
H 0.06 0.96 -2.49
H 0.78 0.85 -4.11
H -0.53 -0.24 -3.65
H 1.62 -1.47 -3.53
H 2.40 0.86 -1.74
H 3.12 0.41 -3.28
H 3.99 -1.72 -2.20
H 4.62 -0.22 -1.54
H 2.76 -0.39 0.24
H 4.17 -1.41 0.41
H 3.08 -3.36 -0.20
H 1.47 -1.86 4.15
H 0.39 0.11 5.18
H -0.65 1.85 3.74
H -2.04 -0.85 0.55
H -2.77 -1.49 -2.60
H -2.95 2.61 -0.93
H -4.79 3.62 0.61
H -3.11 4.03 0.98
H -4.88 2.14 2.48
H -3.32 2.84 2.97
H 0.49 -0.37 0.26
H 0.93 -3.36 -1.19
H -0.14 -1.65 -1.76

Rotational constants (GHz): 0.295, 0.165, 0.129